# Enthalpies of isomers, computed (gas phase, 298.15 K)

## C12H25ClN4O3Si2 (±1.3 kJ/mol)

| isomer | enthalpy above the lowest of these (kJ/mol) |
| --- | --- |
| CN(C)[C@H](Cl)[C@@H](CO)[Si@](C)(C[Si](C)(C)C)C(=O)c1nnno1 | 0.0 |
| CN(C)[C@H](Cl)[C@@H](CO)[Si@@](C)(C[Si](C)(C)C)C(=O)c1nnno1 | 9.2 |
| CN(C)[C@H](Cl)[C@H](CO)[Si@@](C)(C[Si](C)(C)C)C(=O)c1nnno1 | 11.6 |
| CN(C)[C@H](Cl)[C@H](CO)[Si@](C)(C[Si](C)(C)C)C(=O)c1nnno1 | 15.0 |

## C5H9N2OPS (±1.9 kJ/mol)

| isomer | enthalpy above the lowest of these (kJ/mol) |
| --- | --- |
| CP(C)Cc1nc(O)ns1 | 0.0 |
| COc1nc(P(C)C)ns1 | 64.2 |
| COC[P@](C)c1ncsn1 | 115.0 |
| CP(C)COc1nncs1 | 150.2 |

## C12H20OS (±1 kJ/mol)

| isomer | enthalpy above the lowest of these (kJ/mol) |
| --- | --- |
| C1C[C@H]2CC[C@H]3CCSC[C@H]3[C@@H]2CO1 | 0.0 |
| C1C[C@H]2CC[C@@H]3CCSC[C@H]3[C@H]2CO1 | 5.1 |
| C1C[C@H]2CC[C@H]3CCSC[C@@H]3[C@@H]2CO1 | 26.7 |
| C1C[C@H]2CC[C@@H]3CCSC[C@@H]3[C@H]2CO1 | 37.7 |

## C4H5N3O (±1.5 kJ/mol)

| isomer | enthalpy above the lowest of these (kJ/mol) |
| --- | --- |
| O/N=C\c1cnc[nH]1 | 0.0 |
| CC(=O)/C=C/N=[N+]=[N-] | 72.5 |

## C11H9ClOS (±3 kJ/mol)

| isomer | enthalpy above the lowest of these (kJ/mol) |
| --- | --- |
| OCc1ccc(-c2ccc(Cl)cc2)s1 | 0.0 |
| CSc1ccc(-c2ccc(Cl)cc2)o1 | 30.0 |
| C=C/C=C(/C(=O)S)c1ccc(Cl)cc1 | 53.9 |
| C#CCSC(=O)Cc1ccc(Cl)cc1 | 142.8 |

## C10H15O2PS (±3 kJ/mol)

| isomer | enthalpy above the lowest of these (kJ/mol) |
| --- | --- |
| CP(C)[C@H](c1ccccc1)S(C)(=O)=O | 0.0 |
| CP(C)Cc1cccc(S(C)(=O)=O)c1 | 1.8 |
| Cc1cc(P(C)C)cc(S(C)(=O)=O)c1 | 2.2 |
| CP(C)CC(=O)C[C@H](O)c1cccs1 | 3.4 |

## C4H6BFO4 (±0.8 kJ/mol)

| isomer | enthalpy above the lowest of these (kJ/mol) |
| --- | --- |
| O=C(/C=C/F)OCB(O)O | 0.0 |
| O=C(/C=C\F)OCB(O)O | 12.9 |

## C17H13F2NO4 (±1.4 kJ/mol)

| isomer | enthalpy above the lowest of these (kJ/mol) |
| --- | --- |
| Cc1cccc(OC(=O)c2cnccc2/C=C(/C(=O)O)C(F)F)c1 | 0.0 |
| Cc1cccc(OC(=O)c2cnccc2/C=C(\C(=O)O)C(F)F)c1 | 5.5 |